# Enthalpies of isomers of C15H15NO (calculated, isolated molecules, 298.15 K, from a machine-learned potential, ±0.012 eV)

isomer: relative enthalpy (eV)
C=CC/C=C\OCC(=C)c1ccc(C#N)cc1: 0.000
C=CC/C=C/OCC(=C)c1ccc(C#N)cc1: 0.044